Bond lengths and angles (computed, isolated molecules, atoms numbered as in the SMILES, hydrogens last)

**COc1ccc([C@H](O)/C=C/C(=O)[Si](C)(C)C)cc1**

bond: length (Å)
- C1-O2: 1.415
- O2-C3: 1.357
- C3:C4: 1.390
- C4:C5: 1.397
- C5:C6: 1.386
- C6-C7: 1.511
- C7-O8: 1.418
- C7-C9: 1.496
- C9=C10: 1.337
- C10-C11: 1.479
- C11=O12: 1.228
- C11-Si13: 1.932
- Si13-C14: 1.872
- Si13-C15: 1.858
- Si13-C16: 1.870
- C6:C17: 1.401
- C17:C18: 1.380
- C18:C3: 1.400
- C1-H19: 1.084
- C1-H20: 1.091
- C1-H21: 1.091
- C4-H22: 1.079
- C5-H23: 1.083
- C7-H24: 1.098
- O8-H25: 0.959
- C9-H26: 1.084
- C10-H27: 1.083
- C14-H28: 1.090
- C14-H29: 1.091
- C14-H30: 1.092
- C15-H31: 1.090
- C15-H32: 1.089
- C15-H33: 1.091
- C16-H34: 1.090
- C16-H35: 1.092
- C16-H36: 1.091
- C17-H37: 1.082
- C18-H38: 1.081

angle: value (degrees)
- C1-O2-C3: 116.9
- O2-C3-C4: 124.5
- O2-C3-C18: 115.6
- C4-C3-C18: 119.9
- C3-C4-C5: 119.2
- C4-C5-C6: 121.4
- C5-C6-C7: 121.1
- C5-C6-C17: 118.6
- C7-C6-C17: 120.3
- C6-C7-O8: 112.1
- C6-C7-C9: 110.4
- O8-C7-C9: 108.5
- C7-C9-C10: 125.3
- C9-C10-C11: 122.3

**CP(C)C(=O)/C=C/[C@H](O)Br**

bond: length (Å)
- C1-P2: 1.826
- P2-C3: 1.843
- P2-C4: 1.867
- C4=O5: 1.217
- C4-C6: 1.482
- C6=C7: 1.336
- C7-C8: 1.483
- C8-O9: 1.372
- C8-Br10: 2.003
- C1-H11: 1.089
- C1-H12: 1.089
- C1-H13: 1.088
- C3-H14: 1.090
- C3-H15: 1.088
- C3-H16: 1.089
- C6-H17: 1.082
- C7-H18: 1.083
- C8-H19: 1.088
- O9-H20: 0.960

angle: value (degrees)
- C1-P2-C3: 100.9
- C1-P2-C4: 97.7
- C3-P2-C4: 98.0
- P2-C4-O5: 121.5
- P2-C4-C6: 118.4
- O5-C4-C6: 120.0
- C4-C6-C7: 122.6
- C6-C7-C8: 123.5
- C7-C8-O9: 111.4
- C7-C8-Br10: 106.4
- O9-C8-Br10: 111.0